Conformers, computed (isolated molecules, atoms numbered as in the SMILES, hydrogens last, ±0.1 kcal/mol)

N[C@H]1C[C@H](NS(=O)(=O)c2ccccn2)CC[C@H]1Sc1nnsc1Cl:

| conformer | shape | energy above the lowest (kcal/mol) |
| --- | --- | --- |
| 1 | H25-N1-C2-C3 177°; C3-C4-N5-S6 140°; C4-N5-S6-O7 50°; N5-S6-C9-C10 142°; C16-C17-S18-C19 -165°; N1 on C2 axial; N5 on C4 equatorial; S18 on C17 equatorial | 0.00 |
| 2 | H25-N1-C2-C3 172°; C3-C4-N5-S6 125°; C4-N5-S6-O7 169°; N5-S6-C9-C10 -136°; C16-C17-S18-C19 -177°; N1 on C2 axial; N5 on C4 equatorial; S18 on C17 equatorial | 0.94 |
| 3 | H25-N1-C2-C3 -78°; C3-C4-N5-S6 142°; C4-N5-S6-O7 -176°; N5-S6-C9-C10 137°; C16-C17-S18-C19 64°; N1 on C2 axial; N5 on C4 equatorial; S18 on C17 equatorial | 2.88 |
| 4 | H25-N1-C2-C3 58°; C3-C4-N5-S6 122°; C4-N5-S6-O7 35°; N5-S6-C9-C10 -130°; C16-C17-S18-C19 -52°; N1 on C2 equatorial; N5 on C4 axial; S18 on C17 axial | 3.03 |
| 5 | H25-N1-C2-C3 65°; C3-C4-N5-S6 111°; C4-N5-S6-O7 -39°; N5-S6-C9-C10 130°; C16-C17-S18-C19 61°; N1 on C2 axial; N5 on C4 equatorial; S18 on C17 equatorial | 3.28 |

N[C@H]1C[C@@H](NS(=O)(=O)c2ccccn2)CC[C@H]1Sc1nnsc1Cl:

| conformer | shape | energy above the lowest (kcal/mol) |
| --- | --- | --- |
| 1 | H25-N1-C2-C3 70°; C3-C4-N5-S6 -172°; C4-N5-S6-O7 25°; N5-S6-C9-C10 -91°; C16-C17-S18-C19 34°; N1 on C2 axial; N5 on C4 axial; S18 on C17 equatorial; hydrogen bond N1-H···N20 2.28 Å; hydrogen bond N5-H···N1 1.98 Å | 0.00 |
| 2 | H25-N1-C2-C3 64°; C3-C4-N5-S6 -81°; C4-N5-S6-O7 -172°; N5-S6-C9-C10 -138°; C16-C17-S18-C19 -169°; hydrogen bond N5-H···N1 2.26 Å | 5.71 |
| 3 | H25-N1-C2-C3 173°; C3-C4-N5-S6 -121°; C4-N5-S6-O7 -39°; N5-S6-C9-C10 130°; C16-C17-S18-C19 -165° | 8.50 |
| 4 | H25-N1-C2-C3 -55°; C3-C4-N5-S6 -91°; C4-N5-S6-O7 -179°; N5-S6-C9-C10 140°; C16-C17-S18-C19 -159° | 9.02 |
| 5 | H25-N1-C2-C3 -54°; C3-C4-N5-S6 -79°; C4-N5-S6-O7 -172°; N5-S6-C9-C10 -133°; C16-C17-S18-C19 -53° | 9.05 |

N[C@H]1C[C@@H](NS(=O)(=O)c2ccccn2)CC[C@@H]1Sc1nnsc1Cl:

| conformer | shape | energy above the lowest (kcal/mol) |
| --- | --- | --- |
| 1 | H25-N1-C2-C3 50°; C3-C4-N5-S6 -99°; C4-N5-S6-O7 -45°; N5-S6-C9-C10 -133°; C16-C17-S18-C19 163°; N1 on C2 axial; N5 on C4 axial; S18 on C17 axial; hydrogen bond N5-H···N1 2.06 Å | 0.00 |
| 2 | H25-N1-C2-C3 64°; C3-C4-N5-S6 -123°; C4-N5-S6-O7 -35°; N5-S6-C9-C10 130°; C16-C17-S18-C19 163°; N1 on C2 axial; N5 on C4 axial; S18 on C17 axial; hydrogen bond N5-H···N1 2.09 Å | 1.56 |
| 3 | H25-N1-C2-C3 179°; C3-C4-N5-S6 -95°; C4-N5-S6-O7 51°; N5-S6-C9-C10 139°; C16-C17-S18-C19 -76°; N1 on C2 equatorial; N5 on C4 equatorial; S18 on C17 equatorial | 2.47 |
| 4 | H25-N1-C2-C3 58°; C3-C4-N5-S6 -95°; C4-N5-S6-O7 -176°; N5-S6-C9-C10 139°; C16-C17-S18-C19 -68°; N1 on C2 equatorial; N5 on C4 equatorial; S18 on C17 equatorial | 3.21 |
| 5 | H25-N1-C2-C3 169°; C3-C4-N5-S6 -68°; C4-N5-S6-O7 -168°; N5-S6-C9-C10 -137°; C16-C17-S18-C19 145°; N1 on C2 equatorial; N5 on C4 equatorial; S18 on C17 equatorial | 3.55 |

C=Cc1cnc(C=O)cn1:

| conformer | shape | energy above the lowest (kcal/mol) |
| --- | --- | --- |
| 1 | C1-C2-C3-C4 180°; N5-C6-C7-O8 179° | 0.00 |
| 2 | C1-C2-C3-C4 -9°; N5-C6-C7-O8 180° | 0.95 |
| 3 | C1-C2-C3-C4 180°; N5-C6-C7-O8 0° | 3.78 |
| 4 | C1-C2-C3-C4 -9°; N5-C6-C7-O8 0° | 4.53 |

CNc1ccc(C(C)C)c(NC2(C)CCCC2)c1:

| conformer | shape | energy above the lowest (kcal/mol) |
| --- | --- | --- |
| 1 | C1-N2-C3-C4 18°; C5-C6-C7-C8 101°; C6-C10-N11-C12 164°; C10-N11-C12-C13 -172° | 0.00 |
| 2 | C1-N2-C3-C4 -18°; C5-C6-C7-C8 99°; C6-C10-N11-C12 177°; C10-N11-C12-C13 72° | 0.46 |
| 3 | C1-N2-C3-C4 -19°; C5-C6-C7-C8 -118°; C6-C10-N11-C12 164°; C10-N11-C12-C13 -58° | 1.33 |
| 4 | C1-N2-C3-C4 163°; C5-C6-C7-C8 115°; C6-C10-N11-C12 138°; C10-N11-C12-C13 -44° | 1.49 |
| 5 | C1-N2-C3-C4 -18°; C5-C6-C7-C8 -116°; C6-C10-N11-C12 -137°; C10-N11-C12-C13 44° | 1.70 |

COc1cc(NN)ccn1:

| conformer | shape | energy above the lowest (kcal/mol) |
| --- | --- | --- |
| 1 | C1-O2-C3-C4 179°; C4-C5-N6-N7 19°; C5-N6-N7-H16 -81° | 0.00 |
| 2 | C1-O2-C3-C4 -179°; C4-C5-N6-N7 -160°; C5-N6-N7-H16 36° | 0.74 |
| 3 | C1-O2-C3-C4 180°; C4-C5-N6-N7 17°; C5-N6-N7-H16 -145° | 1.37 |
| 4 | C1-O2-C3-C4 -180°; C4-C5-N6-N7 161°; C5-N6-N7-H16 -96° | 1.58 |